Computed conformers (isolated molecules, atoms numbered as in the SMILES, hydrogens last, from a machine-learned potential, ±0.1 kcal/mol):

**c1ccc2c(c1)ncn2COc1ncncn1**

| conformer | shape | ΔE (kcal/mol) |
| --- | --- | --- |
| 1 | C8-N9-C10-O11 109°; N9-C10-O11-C12 -76°; C10-O11-C12-N13 -5° | 0.00 |
| 2 | C8-N9-C10-O11 110°; N9-C10-O11-C12 -76°; C10-O11-C12-N13 175° | 0.01 |
| 3 | C8-N9-C10-O11 -67°; N9-C10-O11-C12 -76°; C10-O11-C12-N13 -7° | 1.15 |
| 4 | C8-N9-C10-O11 -97°; N9-C10-O11-C12 -178°; C10-O11-C12-N13 179° | 1.67 |

**CNc1cc(N)on1**

| conformer | shape | ΔE (kcal/mol) |
| --- | --- | --- |
| 1 | C1-N2-C3-C4 169°; C4-C5-N6-H14 -160° | 0.00 |
| 2 | C1-N2-C3-C4 33°; C4-C5-N6-H14 29° | 0.76 |

**CC(=O)NCC(=O)C[C@H](O)CF**

| conformer | shape | ΔE (kcal/mol) |
| --- | --- | --- |
| 1 | C1-C2-N4-C5 175°; C2-N4-C5-C6 92°; N4-C5-C6-O7 141°; C5-C6-C8-C9 -90°; C6-C8-C9-O10 47°; hydrogen bond O10-H···O3 1.86 Å | 0.00 |
| 2 | C1-C2-N4-C5 171°; C2-N4-C5-C6 -94°; N4-C5-C6-O7 -46°; C5-C6-C8-C9 -74°; C6-C8-C9-O10 70°; hydrogen bond O10-H···O3 1.84 Å | 0.09 |
| 3 | C1-C2-N4-C5 180°; C2-N4-C5-C6 -179°; N4-C5-C6-O7 -2°; C5-C6-C8-C9 175°; C6-C8-C9-O10 -167° | 0.61 |
| 4 | C1-C2-N4-C5 171°; C2-N4-C5-C6 -71°; N4-C5-C6-O7 -11°; C5-C6-C8-C9 -109°; C6-C8-C9-O10 -174° | 0.74 |
| 5 | C1-C2-N4-C5 179°; C2-N4-C5-C6 177°; N4-C5-C6-O7 4°; C5-C6-C8-C9 -40°; C6-C8-C9-O10 -57° | 1.12 |

**N#Cc1nccc(-c2ccco2)n1**

| conformer | shape | ΔE (kcal/mol) |
| --- | --- | --- |
| 1 | C6-C7-C8-C9 179° | 0.00 |
| 2 | C6-C7-C8-C9 0° | 2.85 |

**N#CN[C@H](C(=O)O)c1ccc(C#N)cc1**

| conformer | shape | ΔE (kcal/mol) |
| --- | --- | --- |
| 1 | C2-N3-C4-C5 -160°; N3-C4-C5-O6 1°; C4-C5-O7-H18 -180°; N3-C4-C8-C9 32° | 0.00 |
| 2 | C2-N3-C4-C5 -162°; N3-C4-C5-O6 3°; C4-C5-O7-H18 -179°; N3-C4-C8-C9 -140° | 0.01 |
| 3 | C2-N3-C4-C5 79°; N3-C4-C5-O6 -1°; C4-C5-O7-H18 -178°; N3-C4-C8-C9 83° | 2.33 |
| 4 | C2-N3-C4-C5 -169°; N3-C4-C5-O6 -169°; C4-C5-O7-H18 178°; N3-C4-C8-C9 -154° | 2.71 |
| 5 | C2-N3-C4-C5 -64°; N3-C4-C5-O6 -26°; C4-C5-O7-H18 177°; N3-C4-C8-C9 -128° | 2.84 |

**C=CO[C@H](/C=C\C(C)=O)SC**

| conformer | shape | ΔE (kcal/mol) |
| --- | --- | --- |
| 1 | C1-C2-O3-C4 2°; C2-O3-C4-C5 -79°; O3-C4-C5-C6 149°; C5-C6-C7-C8 178°; O3-C4-S10-C11 -69° | 0.00 |
| 2 | C1-C2-O3-C4 -3°; C2-O3-C4-C5 -160°; O3-C4-C5-C6 152°; C5-C6-C7-C8 -178°; O3-C4-S10-C11 57° | 0.03 |
| 3 | C1-C2-O3-C4 -1°; C2-O3-C4-C5 -79°; O3-C4-C5-C6 143°; C5-C6-C7-C8 -175°; O3-C4-S10-C11 -171° | 0.41 |
| 4 | C1-C2-O3-C4 -176°; C2-O3-C4-C5 -168°; O3-C4-C5-C6 140°; C5-C6-C7-C8 -168°; O3-C4-S10-C11 -170° | 0.63 |
| 5 | C1-C2-O3-C4 -1°; C2-O3-C4-C5 -79°; O3-C4-C5-C6 142°; C5-C6-C7-C8 174°; O3-C4-S10-C11 61° | 0.79 |